Bond dissociation enthalpies (computed, gas phase, 298.15 K, from a machine-learned potential, ±0.02 eV)

C#CC1CC(C(C)=O)C(=O)O1:

bond: radicals formed | bond dissociation enthalpy (eV)
C-C: C#CC1C[CH]C(=O)O1 + C[C]=O (acetyl radical) | 3.427
C-H: C#C[C]1CC(C(C)=O)C(=O)O1 + [H] (hydrogen atom) | 3.764
C-C: C#CC1CC([C]=O)C(=O)O1 + [CH3] (methyl radical) | 3.851
C-H: C#CC1C[C](C(C)=O)C(=O)O1 + [H] (hydrogen atom) | 3.911
C-H: C#CC1CC(C([CH2])=O)C(=O)O1 + [H] (hydrogen atom) | 4.185
C-H: C#CC1[CH]C(C(C)=O)C(=O)O1 + [H] (hydrogen atom) | 4.405
C-C: [C]#C + CC(=O)C1C[CH]OC1=O | 5.237
C-H: [C]#CC1CC(C(C)=O)C(=O)O1 + [H] (hydrogen atom) | 5.803

C#CC1CC(C(C)=O)OC1=O:

C-C: C#CC1C[CH]OC1=O + C[C]=O (acetyl radical) | 3.507
C-H: C#C[C]1CC(C(C)=O)OC1=O + [H] (hydrogen atom) | 3.633
C-H: C#CC1C[C](C(C)=O)OC1=O + [H] (hydrogen atom) | 3.732
C-C: C#CC1CC([C]=O)OC1=O + [CH3] (methyl radical) | 3.791
C-H: C#CC1CC(C([CH2])=O)OC1=O + [H] (hydrogen atom) | 4.163
C-H: C#CC1[CH]C(C(C)=O)OC1=O + [H] (hydrogen atom) | 4.327
C-C: [C]#C + CC(=O)C1C[CH]C(=O)O1 | 5.062
C-H: [C]#CC1CC(C(C)=O)OC1=O + [H] (hydrogen atom) | 5.810

C#CC1CC(C(C)C)C(=O)O1:

C-C: C#CC1C[CH]C(=O)O1 + C[CH]C (isopropyl radical) | 3.641
C-H: C#C[C]1CC(C(C)C)C(=O)O1 + [H] (hydrogen atom) | 3.729
C-C: C#CC1CC([CH]C)C(=O)O1 + [CH3] (methyl radical) | 3.830
C-H: C#CC1C[C](C(C)C)C(=O)O1 + [H] (hydrogen atom) | 3.989
C-H: C#CC1CC([C](C)C)C(=O)O1 + [H] (hydrogen atom) | 4.205
C-H: C#CC1[CH]C(C(C)C)C(=O)O1 + [H] (hydrogen atom) | 4.333
C-H: C#CC1CC(C([CH2])C)C(=O)O1 + [H] (hydrogen atom) | 4.393
C-C: [C]#C + CC(C)C1C[CH]OC1=O | 5.216
C-H: [C]#CC1CC(C(C)C)C(=O)O1 + [H] (hydrogen atom) | 5.790

C#CC1CC(C(C)C)OC1=O:

C-H: C#C[C]1CC(C(C)C)OC1=O + [H] (hydrogen atom) | 3.630
C-C: C#CC1C[CH]OC1=O + C[CH]C (isopropyl radical) | 3.852
C-C: C#CC1CC([CH]C)OC1=O + [CH3] (methyl radical) | 3.887
C-H: C#CC1C[C](C(C)C)OC1=O + [H] (hydrogen atom) | 4.190
C-H: C#CC1CC([C](C)C)OC1=O + [H] (hydrogen atom) | 4.248
C-H: C#CC1[CH]C(C(C)C)OC1=O + [H] (hydrogen atom) | 4.356
C-H: C#CC1CC(C([CH2])C)OC1=O + [H] (hydrogen atom) | 4.429
C-C: [C]#C + CC(C)C1C[CH]C(=O)O1 | 5.078
C-H: [C]#CC1CC(C(C)C)OC1=O + [H] (hydrogen atom) | 5.800

C#CC1CC(C(F)(F)F)C(=O)O1:

C-H: C#C[C]1CC(C(F)(F)F)C(=O)O1 + [H] (hydrogen atom) | 3.763
C-C: C#CC1C[CH]C(=O)O1 + F[C](F)F | 3.978
C-H: C#CC1C[C](C(F)(F)F)C(=O)O1 + [H] (hydrogen atom) | 4.249
C-H: C#CC1[CH]C(C(F)(F)F)C(=O)O1 + [H] (hydrogen atom) | 4.403
C-C: [C]#C + O=C1O[CH]CC1C(F)(F)F | 5.224
C-F: C#CC1CC([C](F)F)C(=O)O1 + [F] (fluorine atom) | 5.484
C-H: [C]#CC1CC(C(F)(F)F)C(=O)O1 + [H] (hydrogen atom) | 5.806

C#CC1CC(C(F)(F)F)OC1=O:

C-H: C#C[C]1CC(C(F)(F)F)OC1=O + [H] (hydrogen atom) | 3.625
C-C: C#CC1C[CH]OC1=O + F[C](F)F | 4.135
C-H: C#CC1C[C](C(F)(F)F)OC1=O + [H] (hydrogen atom) | 4.281
C-H: C#CC1[CH]C(C(F)(F)F)OC1=O + [H] (hydrogen atom) | 4.387
C-C: [C]#C + O=C1[CH]CC(C(F)(F)F)O1 | 5.051
C-F: C#CC1CC([C](F)F)OC1=O + [F] (fluorine atom) | 5.515
C-H: [C]#CC1CC(C(F)(F)F)OC1=O + [H] (hydrogen atom) | 5.814

C#CC1CC(C)C(=O)O1:

C-C: C#CC1C[CH]C(=O)O1 + [CH3] (methyl radical) | 3.733
C-H: C#C[C]1CC(C)C(=O)O1 + [H] (hydrogen atom) | 3.734
C-H: C#CC1C[C](C)C(=O)O1 + [H] (hydrogen atom) | 3.965
C-H: C#CC1[CH]C(C)C(=O)O1 + [H] (hydrogen atom) | 4.377
C-H: C#CC1CC([CH2])C(=O)O1 + [H] (hydrogen atom) | 4.439
C-C: [C]#C + CC1C[CH]OC1=O | 5.218
C-H: [C]#CC1CC(C)C(=O)O1 + [H] (hydrogen atom) | 5.792

C#CC1CC(C)OC1=O:

C-H: C#C[C]1CC(C)OC1=O + [H] (hydrogen atom) | 3.634
C-C: C#CC1C[CH]OC1=O + [CH3] (methyl radical) | 3.923
C-H: C#CC1C[C](C)OC1=O + [H] (hydrogen atom) | 4.165
C-H: C#CC1[CH]C(C)OC1=O + [H] (hydrogen atom) | 4.375
C-H: C#CC1CC([CH2])OC1=O + [H] (hydrogen atom) | 4.471
C-C: [C]#C + CC1C[CH]C(=O)O1 | 5.079
C-H: [C]#CC1CC(C)OC1=O + [H] (hydrogen atom) | 5.799